Reaction energies (calculated, isolated molecules, 298.15 K, ±2 to 4 kJ/mol)

reaction: type | ΔH (kJ/mol) | ΔG (kJ/mol)
- Cc1ccc(CC=S)cc1 + chlorine (ClCl) ⇌ S=CCc1ccc(CCl)cc1 + hydrogen chloride (Cl): chlorination of a saturated carbon | -113.3 | -108.8
- Cc1ccc(CC=S)cc1 + nitric acid (O[N+](=O)[O-]) ⇌ Cc1ccc(CC=S)c([N+](=O)[O-])c1 + water (O): nitration of the aromatic ring with nitric acid | -120.1 | -112.3
- Cc1ccc(CC=S)cc1 + chlorine (ClCl) ⇌ Cc1ccc(CC=S)cc1Cl + hydrogen chloride (Cl): chlorination of the aromatic ring | -126.2 | -121.0
- Cc1ccc(CC=S)cc1 + nitric acid (O[N+](=O)[O-]) ⇌ Cc1ccc(CC=S)cc1[N+](=O)[O-] + water (O): nitration of the aromatic ring with nitric acid | -118.8 | -109.0
- Cc1ccc(CC=S)cc1 + chlorine (ClCl) ⇌ Cc1ccc(C(Cl)C=S)cc1 + hydrogen chloride (Cl): chlorination of a saturated carbon | -116.8 | -113.8
- Cc1ccc(CC=S)cc1 + methane (C) ⇌ CC=S + Cc1ccc(C)cc1: exchange of groups with methane | 9.8 | 0.3
- Cc1ccc(CC=S)cc1 + chlorine (ClCl) ⇌ Cc1ccc(CC=S)c(Cl)c1 + hydrogen chloride (Cl): chlorination of the aromatic ring | -125.5 | -122.4
- FC(F)(F)CC(=S)c1ccc(C(F)(F)F)cc1 + nitric acid (O[N+](=O)[O-]) ⇌ O=[N+]([O-])c1cc(C(F)(F)F)ccc1C(=S)CC(F)(F)F + water (O): nitration of the aromatic ring with nitric acid | -101.3 | -93.6
- FC(F)(F)CC(=S)c1ccc(C(F)(F)F)cc1 + methane (C) ⇌ CC(=S)c1ccc(C(F)(F)F)cc1 + CC(F)(F)F: exchange of groups with methane | -14.5 | -23.3
- FC(F)(F)CC(=S)c1ccc(C(F)(F)F)cc1 + chlorine (ClCl) ⇌ FC(F)(F)CC(=S)c1ccc(C(F)(F)F)cc1Cl + hydrogen chloride (Cl): chlorination of the aromatic ring | -109.6 | -107.0
- FC(F)(F)CC(=S)c1ccc(C(F)(F)F)cc1 + chlorine (ClCl) ⇌ FC(F)(F)CC(=S)c1ccc(C(F)(F)F)c(Cl)c1 + hydrogen chloride (Cl): chlorination of the aromatic ring | -106.8 | -103.1
- FC(F)(F)CC(=S)c1ccc(C(F)(F)F)cc1 + nitric acid (O[N+](=O)[O-]) ⇌ O=[N+]([O-])c1cc(C(=S)CC(F)(F)F)ccc1C(F)(F)F + water (O): nitration of the aromatic ring with nitric acid | -87.2 | -79.0
- FC(F)(F)CC(=S)c1ccc(C(F)(F)F)cc1 + chlorine (ClCl) ⇌ FC(F)(F)c1ccc(C(=S)C(Cl)C(F)(F)F)cc1 + hydrogen chloride (Cl): chlorination of a saturated carbon | -89.1 | -85.8
- FC(F)(F)CC(=S)c1ccc(C(F)(F)F)cc1 + methane (C) ⇌ Cc1ccc(C(F)(F)F)cc1 + FC(F)(F)CC=S: exchange of groups with methane | 26.2 | 8.8
- FC(F)(F)CC=S + methane (C) ⇌ CCC=S + fluoroform (FC(F)F): exchange of groups with methane | 27.9 | 21.0
- FC(F)(F)CC=S + methane (C) ⇌ CC(F)(F)F + CC=S: exchange of groups with methane | -8.1 | -12.9
- FC(F)(F)CC=S + chlorine (ClCl) ⇌ FC(F)(F)C(Cl)C=S + hydrogen chloride (Cl): chlorination of a saturated carbon | -97.2 | -94.1
- FC(F)(F)c1ccc(CC=S)cc1 + chlorine (ClCl) ⇌ FC(F)(F)c1ccc(C(Cl)C=S)cc1 + hydrogen chloride (Cl): chlorination of a saturated carbon | -113.6 | -110.5
- FC(F)(F)c1ccc(CC=S)cc1 + methane (C) ⇌ C=S + CCc1ccc(C(F)(F)F)cc1: exchange of groups with methane | 30.2 | 23.8
- FC(F)(F)c1ccc(CC=S)cc1 + chlorine (ClCl) ⇌ FC(F)(F)c1ccc(CC=S)c(Cl)c1 + hydrogen chloride (Cl): chlorination of the aromatic ring | -120.6 | -117.1
- FC(F)(F)c1ccc(CC=S)cc1 + nitric acid (O[N+](=O)[O-]) ⇌ O=[N+]([O-])c1cc(CC=S)ccc1C(F)(F)F + water (O): nitration of the aromatic ring with nitric acid | -90.5 | -82.9
- FC(F)(F)c1ccc(CC=S)cc1 + nitric acid (O[N+](=O)[O-]) ⇌ O=[N+]([O-])c1cc(C(F)(F)F)ccc1CC=S + water (O): nitration of the aromatic ring with nitric acid | -110.1 | -102.2
- FC(F)(F)c1ccc(CC=S)cc1 + methane (C) ⇌ Cc1ccc(CC=S)cc1 + fluoroform (FC(F)F): exchange of groups with methane | 21.1 | 10.4
- FC(F)(F)c1ccc(CC=S)cc1 + chlorine (ClCl) ⇌ FC(F)(F)c1ccc(CC=S)cc1Cl + hydrogen chloride (Cl): chlorination of the aromatic ring | -108.7 | -105.3